Calculated conformers of C=C(C)CO[SiH2][S@@](C)=O (gas phase, atoms numbered as in the SMILES, hydrogens last, machine-learned potential, ±0.1 kcal/mol)

conformer	shape	ΔE (kcal/mol)
1	C1-C2-C4-O5 -112°; C2-C4-O5-Si6 62°; C4-O5-Si6-S7 61°; O5-Si6-S7-C8 -170°	0.00
2	C1-C2-C4-O5 3°; C2-C4-O5-Si6 -148°; C4-O5-Si6-S7 -69°; O5-Si6-S7-C8 -57°	0.36
3	C1-C2-C4-O5 124°; C2-C4-O5-Si6 -178°; C4-O5-Si6-S7 -71°; O5-Si6-S7-C8 -58°	0.52
4	C1-C2-C4-O5 -2°; C2-C4-O5-Si6 165°; C4-O5-Si6-S7 65°; O5-Si6-S7-C8 -173°	0.73
5	C1-C2-C4-O5 -126°; C2-C4-O5-Si6 167°; C4-O5-Si6-S7 68°; O5-Si6-S7-C8 -171°	0.89